# Computed deprotonation enthalpies (gas phase, 298.15 K, ±0.03 eV)

## CC(=O)COC(=O)c1cccc(CN)c1

ion formed: atom | deprotonation enthalpy (eV)
CC(=O)[CH-]OC(=O)c1cccc(CN)c1: C | 15.472
[CH2-]C(=O)COC(=O)c1cccc(CN)c1: C | 15.557
CC(=O)COC(=O)c1cccc(C[NH-])c1: N | 16.594

## CC(C)CC(C)(COC(=O)c1c[nH]nn1)c1ccnnc1

CC(C)CC(C)(COC(=O)c1c[n-]nn1)c1ccnnc1: N | 14.091

## C=C(C)C1CCC(C(=O)OC)C1=O

C=C(C)C1CC[C-](C(=O)OC)C1=O: C | 14.823
C=C(C)[C-]1CCC(C(=O)OC)C1=O: C | 14.931

## CNN(CN(C)c1cccc(P(C)C)c1B(O)O)c1nnon1

CNN(CN(C)c1cccc(P(C)C)c1B([O-])O)c1nnon1: O | 14.646
C[N-]N(CN(C)c1cccc(P(C)C)c1B(O)O)c1nnon1: N | 15.977